Heats of reaction, calculated (gas phase, 298.15 K, ±3 kJ/mol):

{"reaction": "OB(O)C1CCC(c2ccco2)C1 + O[N+](=O)[O-] = O=[N+]([O-])c1ccoc1C1CCC(B(O)O)C1 + O", "delta_h_kj_per_mol": -111, "gibbs_energy_of_reaction_kj_per_mol": -109}
{"reaction": "CC(C)CSCC(C)(C)C + ClCl = CC(CCl)CSCC(C)(C)C + Cl", "delta_h_kj_per_mol": -123, "gibbs_energy_of_reaction_kj_per_mol": -119}
{"reaction": "CC(=O)NCCN=O + C = CC + O=CNCCN=O", "delta_h_kj_per_mol": 38, "gibbs_energy_of_reaction_kj_per_mol": 37}
{"reaction": "O=CC1CC(C2CC2)CCC1C1CC1 + ClCl = O=CC1CC(C2CC2)CCC1C1(Cl)CC1 + Cl", "delta_h_kj_per_mol": -129, "gibbs_energy_of_reaction_kj_per_mol": -125}
{"reaction": "COCC(=O)Cc1ccccc1 + C#N = COCC(O)(C#N)Cc1ccccc1", "delta_h_kj_per_mol": -57, "gibbs_energy_of_reaction_kj_per_mol": -8}
{"reaction": "CN(C)C(C)(C)CC(C)(C)C + ClCl = CN(CCl)C(C)(C)CC(C)(C)C + Cl", "delta_h_kj_per_mol": -149, "gibbs_energy_of_reaction_kj_per_mol": -147}